## Geometry and vibrations, calculated (isolated molecules, Å, at the energy minimum)

### C=CO[C@H](/C=C\c1ccc(OC)cc1)CCl, C13H15ClO2

Frequencies (harmonic, cm-1): 25, 32, 44, 80, 86, 116, 118, 159, 184, 202, 248, 264, 266, 312, 331, 373, 424, 431, 458, 501, 525, 558, 617, 637, 669, 710, 715, 753, 771, 800, 827, 832, 842, 843, 861, 956, 978, 988, 991, 997, 1028, 1038, 1071, 1081, 1118, 1132, 1183, 1196, 1199, 1214, 1220, 1235, 1254, 1282, 1294, 1337, 1345, 1350, 1356, 1396, 1430, 1451, 1456, 1477, 1480, 1507, 1517, 1553, 1620, 1661, 1678, 1691, 3024, 3066, 3094, 3094, 3145, 3159, 3161, 3168, 3175, 3179, 3193, 3208, 3209, 3223, 3269
Zero-point energy: 662.4 kJ/mol
Entropy at 298.15 K (vibrations below 60 cm^-1 counted as 60): 534.7 J/(mol K)
Rotational constants (GHz): 0.693, 0.248, 0.216

31
C13H15ClO2
C 1.506 -2.303 -1.562
C 2.790 -2.107 -1.259
O 3.346 -1.067 -0.585
C 2.453 -0.069 -0.106
C 2.064 0.853 -1.223
C 0.829 1.284 -1.511
C -0.417 0.968 -0.799
C -1.587 0.758 -1.544
C -2.779 0.421 -0.934
C -2.843 0.302 0.457
O -4.055 -0.035 0.966
C -4.142 -0.186 2.370
C -1.705 0.539 1.222
C -0.508 0.871 0.588
C 3.206 0.692 0.965
Cl 3.485 -0.314 2.409
H 1.246 -3.205 -2.091
H 0.715 -1.611 -1.317
H 3.557 -2.815 -1.538
H 1.578 -0.550 0.337
H 2.884 1.149 -1.867
H 0.712 1.892 -2.402
H -1.549 0.848 -2.622
H -3.676 0.247 -1.510
H -3.926 0.753 2.882
H -3.458 -0.959 2.725
H -5.164 -0.484 2.575
H -1.731 0.480 2.298
H 0.355 1.084 1.204
H 4.177 1.006 0.591
H 2.638 1.561 1.282

### C=CO[C@H](/C=C/c1ccc(OC)cc1)CO, C13H16O3

Frequencies (harmonic, cm-1): 14, 36, 55, 67, 82, 102, 127, 170, 181, 203, 239, 250, 268, 269, 335, 359, 411, 419, 438, 460, 495, 532, 545, 598, 624, 648, 710, 728, 774, 820, 827, 839, 842, 864, 872, 951, 974, 989, 991, 995, 1029, 1047, 1081, 1090, 1122, 1127, 1140, 1183, 1195, 1212, 1223, 1231, 1239, 1270, 1294, 1322, 1329, 1338, 1348, 1360, 1385, 1391, 1435, 1448, 1454, 1481, 1505, 1507, 1517, 1555, 1623, 1660, 1681, 1706, 3014, 3023, 3042, 3092, 3118, 3125, 3158, 3159, 3175, 3183, 3188, 3203, 3207, 3220, 3280, 3822
Zero-point energy: 697.7 kJ/mol
Entropy at 298.15 K (vibrations below 60 cm^-1 counted as 60): 540.3 J/(mol K)
Rotational constants (GHz): 1.267, 0.181, 0.175

32
C13H16O3
C 0.168 -3.840 1.072
C -0.947 -4.071 0.379
O -1.336 -3.518 -0.798
C -0.439 -2.596 -1.427
C -0.482 -1.253 -0.773
C 0.614 -0.539 -0.495
C 0.668 0.807 0.080
C 1.902 1.463 0.169
C 2.008 2.738 0.695
C 0.869 3.396 1.158
O 1.065 4.642 1.660
C -0.076 5.332 2.132
C -0.370 2.760 1.089
C -0.459 1.480 0.553
C -0.920 -2.526 -2.866
O -0.902 -3.792 -3.487
H 0.916 -3.123 0.779
H 0.318 -4.391 1.986
H -1.691 -4.779 0.718
H 0.572 -3.014 -1.408
H -1.475 -0.864 -0.576
H 1.581 -0.983 -0.720
H 2.793 0.961 -0.186
H 2.961 3.242 0.758
H -0.543 4.801 2.963
H 0.279 6.298 2.474
H -0.808 5.475 1.335
H -1.265 3.243 1.449
H -1.429 1.004 0.516
H -1.923 -2.088 -2.883
H -0.253 -1.879 -3.433
H -1.396 -4.384 -2.914

### C=CO[C@H](/C=C/c1ccc([N+](=O)[O-])cc1)CN, C12H14N2O3

Frequencies (harmonic, cm-1): 9, 35, 55, 65, 72, 84, 131, 142, 160, 215, 224, 239, 246, 294, 321, 347, 412, 417, 437, 477, 509, 534, 602, 625, 642, 694, 705, 726, 762, 824, 836, 839, 845, 852, 870, 883, 885, 978, 982, 987, 994, 995, 1000, 1033, 1066, 1094, 1122, 1135, 1148, 1201, 1210, 1228, 1242, 1283, 1296, 1321, 1342, 1353, 1354, 1358, 1384, 1393, 1434, 1443, 1447, 1504, 1536, 1581, 1646, 1650, 1655, 1681, 1710, 2998, 3029, 3084, 3155, 3169, 3180, 3189, 3200, 3204, 3234, 3235, 3275, 3514, 3600
Zero-point energy: 651.2 kJ/mol
Entropy at 298.15 K (vibrations below 60 cm^-1 counted as 60): 547.5 J/(mol K)
Rotational constants (GHz): 1.270, 0.162, 0.154

31
C12H14N2O3
C 0.132 -2.574 -2.454
C -0.232 -1.469 -3.102
O 0.249 -0.207 -2.946
C 1.367 -0.030 -2.083
C 0.985 0.024 -0.635
C -0.274 0.065 -0.190
C -0.695 0.148 1.212
C 0.199 0.041 2.286
C -0.245 0.132 3.594
C -1.599 0.328 3.827
N -2.074 0.423 5.211
O -3.273 0.589 5.388
O -1.244 0.330 6.103
C -2.515 0.433 2.794
C -2.052 0.338 1.490
C 2.025 1.266 -2.524
N 2.561 1.108 -3.868
H 0.873 -2.590 -1.672
H -0.350 -3.501 -2.721
H -0.999 -1.479 -3.863
H 2.077 -0.845 -2.257
H 1.822 0.060 0.053
H -1.074 0.037 -0.921
H 1.250 -0.124 2.102
H 0.433 0.049 4.429
H -3.560 0.581 3.018
H -2.753 0.416 0.670
H 1.285 2.067 -2.419
H 2.848 1.482 -1.842
H 3.032 1.952 -4.163
H 1.799 0.951 -4.516

### C=CO[C@H](/C=C\c1ccc([N+](=O)[O-])cc1)CN, C12H14N2O3

Frequencies (harmonic, cm-1): 27, 41, 62, 75, 87, 96, 135, 143, 176, 223, 231, 262, 288, 316, 340, 348, 408, 424, 460, 469, 525, 568, 592, 616, 639, 682, 708, 720, 754, 787, 802, 836, 857, 865, 873, 888, 908, 966, 989, 993, 1006, 1024, 1034, 1035, 1064, 1093, 1128, 1132, 1134, 1179, 1208, 1218, 1235, 1274, 1304, 1338, 1347, 1350, 1359, 1376, 1386, 1424, 1434, 1448, 1463, 1520, 1537, 1581, 1646, 1649, 1657, 1676, 1700, 3003, 3088, 3109, 3144, 3164, 3178, 3185, 3188, 3206, 3232, 3236, 3271, 3504, 3593
Zero-point energy: 653.4 kJ/mol
Entropy at 298.15 K (vibrations below 60 cm^-1 counted as 60): 537.9 J/(mol K)
Rotational constants (GHz): 0.835, 0.216, 0.207

31
C12H14N2O3
C 1.852 2.375 -2.086
C 0.677 2.366 -2.717
O -0.543 2.020 -2.235
C -0.607 1.593 -0.872
C -1.849 0.769 -0.770
C -1.973 -0.468 -0.272
C -0.922 -1.330 0.296
C 0.098 -0.855 1.127
C 1.069 -1.719 1.617
C 1.006 -3.060 1.275
N 2.033 -3.973 1.788
O 2.908 -3.502 2.500
O 1.953 -5.151 1.471
C -0.004 -3.571 0.475
C -0.970 -2.699 -0.001
C -0.672 2.825 0.029
N -0.685 2.423 1.432
H 1.983 2.107 -1.049
H 2.725 2.664 -2.648
H 0.592 2.653 -3.755
H 0.273 0.995 -0.634
H -2.730 1.240 -1.194
H -2.949 -0.933 -0.345
H 0.118 0.188 1.415
H 1.860 -1.370 2.261
H -0.023 -4.623 0.241
H -1.767 -3.077 -0.627
H 0.213 3.433 -0.150
H -1.543 3.414 -0.278
H -1.589 2.041 1.678
H -0.535 3.226 2.027

### C=CO[C@H](/C=C\c1ccc([N+](=O)[O-])cc1)CO, C12H13NO4

Frequencies (harmonic, cm-1): 24, 36, 46, 62, 95, 99, 121, 151, 182, 208, 250, 264, 283, 334, 347, 404, 420, 433, 456, 499, 527, 552, 592, 625, 638, 688, 709, 720, 746, 785, 807, 845, 853, 854, 871, 889, 988, 988, 990, 998, 1002, 1033, 1054, 1077, 1098, 1122, 1126, 1134, 1199, 1209, 1222, 1240, 1259, 1302, 1330, 1343, 1354, 1373, 1385, 1396, 1426, 1434, 1448, 1454, 1505, 1534, 1583, 1646, 1648, 1680, 1696, 3020, 3068, 3110, 3151, 3170, 3178, 3190, 3206, 3208, 3235, 3236, 3272, 3821
Zero-point energy: 619.4 kJ/mol
Entropy at 298.15 K (vibrations below 60 cm^-1 counted as 60): 536.1 J/(mol K)
Rotational constants (GHz): 0.864, 0.222, 0.209

30
C12H13NO4
C -0.436 -2.500 1.318
C -1.153 -3.111 0.375
O -1.564 -2.614 -0.822
C -1.183 -1.270 -1.133
C -2.064 -0.308 -0.400
C -1.691 0.776 0.292
C -0.320 1.266 0.502
C 0.653 1.263 -0.503
C 1.942 1.711 -0.250
C 2.246 2.171 1.020
N 3.608 2.644 1.296
O 4.418 2.603 0.382
O 3.848 3.049 2.424
C 1.304 2.213 2.037
C 0.021 1.767 1.765
C -1.362 -1.161 -2.637
O -0.525 -2.061 -3.325
H -0.185 -3.062 2.204
H -0.095 -1.480 1.250
H -1.490 -4.132 0.485
H -0.128 -1.140 -0.885
H -3.118 -0.561 -0.427
H -2.464 1.329 0.811
H 0.398 0.935 -1.500
H 2.700 1.716 -1.017
H 1.583 2.589 3.009
H -0.728 1.791 2.544
H -1.094 -0.159 -2.965
H -2.416 -1.329 -2.878
H -0.706 -2.935 -2.971

### C=CO[C@H](/C=C\c1ccccc1)C(=C)C, C14H16O

Frequencies (harmonic, cm-1): 31, 40, 57, 80, 93, 135, 168, 177, 189, 244, 270, 307, 351, 404, 415, 432, 464, 498, 558, 564, 605, 625, 684, 709, 713, 718, 740, 788, 823, 839, 865, 912, 933, 942, 970, 988, 992, 994, 1000, 1008, 1015, 1017, 1039, 1050, 1078, 1093, 1106, 1173, 1202, 1210, 1228, 1246, 1280, 1328, 1344, 1354, 1360, 1379, 1413, 1438, 1449, 1449, 1482, 1485, 1502, 1532, 1623, 1651, 1676, 1695, 1705, 3019, 3034, 3105, 3135, 3148, 3148, 3171, 3174, 3175, 3180, 3190, 3198, 3202, 3208, 3239, 3270
Zero-point energy: 685.0 kJ/mol
Entropy at 298.15 K (vibrations below 60 cm^-1 counted as 60): 505.8 J/(mol K)
Rotational constants (GHz): 0.909, 0.404, 0.348

31
C14H16O
C -2.306 0.782 -1.590
C -1.552 0.435 -2.634
O -0.269 -0.007 -2.643
C 0.378 -0.137 -1.370
C 0.802 1.219 -0.898
C 0.636 1.731 0.327
C 0.044 1.055 1.491
C -0.788 1.787 2.346
C -1.397 1.183 3.437
C -1.171 -0.164 3.704
C -0.323 -0.895 2.880
C 0.283 -0.291 1.784
C 1.503 -1.126 -1.570
C 2.745 -0.880 -1.153
C 1.104 -2.420 -2.212
H -3.321 1.091 -1.785
H -1.962 0.783 -0.568
H -1.932 0.473 -3.645
H -0.338 -0.582 -0.670
H 1.237 1.842 -1.671
H 0.922 2.766 0.481
H -0.965 2.835 2.141
H -2.045 1.761 4.080
H -1.642 -0.635 4.555
H -0.125 -1.936 3.094
H 0.970 -0.857 1.170
H 3.012 0.057 -0.685
H 3.522 -1.623 -1.271
H 0.749 -2.252 -3.227
H 0.285 -2.885 -1.660
H 1.943 -3.113 -2.240